**Conformers, computed (isolated molecules, atoms numbered as in the SMILES, hydrogens last, machine-learned potential, ±0.1 kcal/mol)**

**NC(=O)[C@@H](C(=O)O)N(CCl)[C@H]1CC[C@@H]([N+](=O)[O-])S1**

| conformer | shape | ΔE (kcal/mol) |
| --- | --- | --- |
| 1 | H19-N1-C2-O3 167°; N1-C2-C4-C5 -150°; C2-C4-C5-O6 152°; C4-C5-O7-H22 13°; C2-C4-N8-C9 113°; hydrogen bond O7-H···O3 1.66 Å | 0.00 |
| 2 | H19-N1-C2-O3 179°; N1-C2-C4-C5 -178°; C2-C4-C5-O6 -175°; C4-C5-O7-H22 -3°; C2-C4-N8-C9 -62°; hydrogen bond N1-H···O16 2.01 Å; hydrogen bond O7-H···O3 1.65 Å | 0.86 |
| 3 | H19-N1-C2-O3 -5°; N1-C2-C4-C5 -145°; C2-C4-C5-O6 150°; C4-C5-O7-H22 10°; C2-C4-N8-C9 119°; hydrogen bond N1-H···O16 2.22 Å; hydrogen bond O7-H···O3 1.66 Å | 1.37 |
| 4 | H19-N1-C2-O3 -179°; N1-C2-C4-C5 -147°; C2-C4-C5-O6 148°; C4-C5-O7-H22 14°; C2-C4-N8-C9 -78°; hydrogen bond O7-H···O3 1.68 Å | 3.52 |
| 5 | H19-N1-C2-O3 173°; N1-C2-C4-C5 25°; C2-C4-C5-O6 -25°; C4-C5-O7-H22 -3°; C2-C4-N8-C9 84°; hydrogen bond N1-H···O6 1.91 Å; hydrogen bond O7-H···N8 2.00 Å | 4.05 |

**NC(=O)[C@@H](C(=O)c1cnc[nH]1)[N@]1[C@@H]2CN[C@@]21C(F)F**

| conformer | shape | ΔE (kcal/mol) |
| --- | --- | --- |
| 1 | H20-N1-C2-O3 176°; N1-C2-C4-C5 -99°; C2-C4-C5-O6 115°; C4-C5-C7-C8 -164°; C2-C4-N12-C13 -179°; hydrogen bond N11-H···O3 1.86 Å | 0.00 |
| 2 | H20-N1-C2-O3 4°; N1-C2-C4-C5 54°; C2-C4-C5-O6 -83°; C4-C5-C7-C8 -177°; C2-C4-N12-C13 141°; hydrogen bond N1-H···O6 2.25 Å; hydrogen bond N11-H···N12 2.07 Å | 0.74 |
| 3 | H20-N1-C2-O3 178°; N1-C2-C4-C5 44°; C2-C4-C5-O6 -73°; C4-C5-C7-C8 -3°; C2-C4-N12-C13 133°; hydrogen bond N1-H···O6 2.10 Å | 0.84 |
| 4 | H20-N1-C2-O3 174°; N1-C2-C4-C5 -103°; C2-C4-C5-O6 117°; C4-C5-C7-C8 -164°; C2-C4-N12-C13 -179°; hydrogen bond N11-H···O3 1.83 Å | 1.69 |
| 5 | H20-N1-C2-O3 172°; N1-C2-C4-C5 -93°; C2-C4-C5-O6 114°; C4-C5-C7-C8 0°; C2-C4-N12-C13 176° | 2.20 |

**NC(=O)[C@@H](C=O)OC(=O)N1CC[C@@H](C(F)F)CC[C@H](N)C1**

| conformer | shape | ΔE (kcal/mol) |
| --- | --- | --- |
| 1 | H22-N1-C2-O3 9°; N1-C2-C4-C5 42°; C2-C4-C5-O6 -42°; C2-C4-O7-C8 -65°; C4-O7-C8-O9 -18°; hydrogen bond N1-H···O6 1.99 Å; hydrogen bond N20-H···O9 2.23 Å | 0.00 |
| 2 | H22-N1-C2-O3 179°; N1-C2-C4-C5 -128°; C2-C4-C5-O6 128°; C2-C4-O7-C8 153°; C4-O7-C8-O9 -6°; hydrogen bond N1-H···N20 2.14 Å | 1.35 |
| 3 | H22-N1-C2-O3 7°; N1-C2-C4-C5 51°; C2-C4-C5-O6 -51°; C2-C4-O7-C8 79°; C4-O7-C8-O9 18°; hydrogen bond N1-H···O6 2.11 Å | 1.92 |
| 4 | H22-N1-C2-O3 166°; N1-C2-C4-C5 51°; C2-C4-C5-O6 -52°; C2-C4-O7-C8 75°; C4-O7-C8-O9 25°; hydrogen bond N1-H···O6 2.12 Å | 3.44 |
| 5 | H22-N1-C2-O3 0°; N1-C2-C4-C5 179°; C2-C4-C5-O6 130°; C2-C4-O7-C8 92°; C4-O7-C8-O9 -11°; hydrogen bond N1-H···O9 2.01 Å | 3.85 |

**NC(=O)[C@@H](C=O)OC(=O)N1CC[C@H](C(F)F)CC[C@@H](N)C1**

| conformer | shape | ΔE (kcal/mol) |
| --- | --- | --- |
| 1 | H22-N1-C2-O3 179°; N1-C2-C4-C5 -126°; C2-C4-C5-O6 129°; C2-C4-O7-C8 161°; C4-O7-C8-O9 -18° | 0.00 |
| 2 | H22-N1-C2-O3 177°; N1-C2-C4-C5 -127°; C2-C4-C5-O6 128°; C2-C4-O7-C8 161°; C4-O7-C8-O9 -8° | 0.20 |
| 3 | H22-N1-C2-O3 -168°; N1-C2-C4-C5 -146°; C2-C4-C5-O6 160°; C2-C4-O7-C8 -74°; C4-O7-C8-O9 12° | 0.86 |
| 4 | H22-N1-C2-O3 9°; N1-C2-C4-C5 53°; C2-C4-C5-O6 -51°; C2-C4-O7-C8 84°; C4-O7-C8-O9 10°; hydrogen bond N1-H···O6 2.11 Å | 1.08 |
| 5 | H22-N1-C2-O3 165°; N1-C2-C4-C5 50°; C2-C4-C5-O6 -49°; C2-C4-O7-C8 76°; C4-O7-C8-O9 24°; hydrogen bond N1-H···O6 2.10 Å | 1.12 |

**NC(=O)[C@@H](C=O)OC(=O)N1CC[C@H](C(F)F)CC[C@H](N)C1**

| conformer | shape | ΔE (kcal/mol) |
| --- | --- | --- |
| 1 | H22-N1-C2-O3 165°; N1-C2-C4-C5 52°; C2-C4-C5-O6 -52°; C2-C4-O7-C8 79°; C4-O7-C8-O9 14°; hydrogen bond N1-H···O6 2.11 Å | 0.00 |
| 2 | H22-N1-C2-O3 165°; N1-C2-C4-C5 51°; C2-C4-C5-O6 -49°; C2-C4-O7-C8 96°; C4-O7-C8-O9 12°; hydrogen bond N1-H···O6 2.09 Å | 0.02 |
| 3 | H22-N1-C2-O3 177°; N1-C2-C4-C5 175°; C2-C4-C5-O6 138°; C2-C4-O7-C8 93°; C4-O7-C8-O9 -8°; hydrogen bond N1-H···O9 2.05 Å | 0.90 |
| 4 | H22-N1-C2-O3 -7°; N1-C2-C4-C5 169°; C2-C4-C5-O6 124°; C2-C4-O7-C8 87°; C4-O7-C8-O9 -3°; hydrogen bond N1-H···O9 2.01 Å | 1.55 |
| 5 | H22-N1-C2-O3 165°; N1-C2-C4-C5 53°; C2-C4-C5-O6 -53°; C2-C4-O7-C8 78°; C4-O7-C8-O9 21°; hydrogen bond N1-H···O6 2.13 Å | 3.30 |

**NC(=O)[C@@H](CBr)c1nnc2n[nH]nc2n1**

| conformer | shape | ΔE (kcal/mol) |
| --- | --- | --- |
| 1 | H16-N1-C2-O3 -4°; N1-C2-C4-C5 175°; C2-C4-C5-Br6 -170°; C2-C4-C7-N8 80°; hydrogen bond N1-H···N8 2.28 Å | 0.00 |
| 2 | H16-N1-C2-O3 176°; N1-C2-C4-C5 -75°; C2-C4-C5-Br6 -175°; C2-C4-C7-N8 -67°; hydrogen bond N1-H···N8 2.13 Å | 0.88 |
| 3 | H16-N1-C2-O3 0°; N1-C2-C4-C5 178°; C2-C4-C5-Br6 -174°; C2-C4-C7-N8 -89° | 1.16 |
| 4 | H16-N1-C2-O3 -164°; N1-C2-C4-C5 159°; C2-C4-C5-Br6 -74°; C2-C4-C7-N8 75° | 1.24 |
| 5 | H16-N1-C2-O3 174°; N1-C2-C4-C5 -76°; C2-C4-C5-Br6 -174°; C2-C4-C7-N8 116°; hydrogen bond N1-H···N15 2.16 Å | 1.61 |